Electron affinities of radicals, calculated (isolated molecules, 298.15 K, from a machine-learned potential, ±2 kJ/mol)

radical: anion, electron affinity (kJ/mol)
- N#C[C]1CCCC(C(=O)O)C1: N#C[C-]1CCCC(C(=O)O)C1, 149
- N#CC1CCC[C](C(=O)O)C1: N#CC1CCC[C-](C(=O)O)C1, 199
- N#CC1CCCC(C([O])=O)C1: N#CC1CCCC(C(=O)[O-])C1, 374
- [CH2]C(=O)C1CC(F)C(=O)O1: [CH2-]C(=O)C1CC(F)C(=O)O1, 263
- CC(=O)[C]1CC(F)C(=O)O1: CC(=O)[C-]1CC(F)C(=O)O1, 204
- CC(=O)C1C[C](F)C(=O)O1: CC(=O)C1C[C-](F)C(=O)O1, 199
- COC([O])(Cc1ccc(C)cc1)C(C)C: COC([O-])(Cc1ccc(C)cc1)C(C)C, 255
- [NH]CC1CCC(Cl)C1: [NH-]CC1CCC(Cl)C1, 105
- [C]#CC(C)CCNC(C)=O: [C-]#CC(C)CCNC(C)=O, 342
- C#CC(C)CC[N]C(C)=O: C#CC(C)CC[N-]C(C)=O, 275
- C#CC(C)CCNC([CH2])=O: C#CC(C)CCNC([CH2-])=O, 162
- CN=C(C)C[NH]: CN=C(C)C[NH-], 94
- C1CC2=C(N=N[N]2)S1: C1Cc2[n-]nnc2S1, 286